## Calculated conformers (isolated molecules, atoms numbered as in the SMILES, hydrogens last, ±0.4 kJ/mol)

### CCC(=S)CCC(C)=O

| conformer | shape | energy above the lowest (kJ/mol) |
| --- | --- | --- |
| 1 | C1-C2-C3-S4 90°; C2-C3-C5-C6 163°; C3-C5-C6-C7 -67°; C5-C6-C7-C8 159° | 0.0 |
| 2 | C1-C2-C3-S4 -8°; C2-C3-C5-C6 150°; C3-C5-C6-C7 -65°; C5-C6-C7-C8 167° | 0.0 |
| 3 | C1-C2-C3-S4 -119°; C2-C3-C5-C6 153°; C3-C5-C6-C7 -66°; C5-C6-C7-C8 167° | 3.3 |
| 4 | C1-C2-C3-S4 114°; C2-C3-C5-C6 -143°; C3-C5-C6-C7 64°; C5-C6-C7-C8 -171° | 3.5 |
| 5 | C1-C2-C3-S4 98°; C2-C3-C5-C6 -91°; C3-C5-C6-C7 176°; C5-C6-C7-C8 173° | 10.5 |

### CCC(=S)CCc1ccccc1

| conformer | shape | energy above the lowest (kJ/mol) |
| --- | --- | --- |
| 1 | C1-C2-C3-S4 -5°; C2-C3-C5-C6 -103°; C3-C5-C6-C7 60°; C5-C6-C7-C8 79° | 0.0 |
| 2 | C1-C2-C3-S4 101°; C2-C3-C5-C6 131°; C3-C5-C6-C7 -68°; C5-C6-C7-C8 98° | 3.7 |
| 3 | C1-C2-C3-S4 103°; C2-C3-C5-C6 -103°; C3-C5-C6-C7 61°; C5-C6-C7-C8 77° | 4.1 |
| 4 | C1-C2-C3-S4 97°; C2-C3-C5-C6 -87°; C3-C5-C6-C7 179°; C5-C6-C7-C8 -91° | 7.4 |